Computed bond dissociation enthalpy by substituent (isolated molecules, 298.15 K, ±2 kJ/mol):

substituent: molecule; product; bond dissociation enthalpy (kJ/mol)
- dimethylamino: CC(C)COC(=O)c1cccc(N(C)C)c1; CC(C)COC(=O)c1cc[c]c(N(C)C)c1 + [H]; 465.6
- carbamoyl: CC(C)COC(=O)c1cccc(C(N)=O)c1; CC(C)COC(=O)c1cc[c]c(C(N)=O)c1 + [H]; 466.9
- isopropyl: CC(C)COC(=O)c1cccc(C(C)C)c1; CC(C)COC(=O)c1cc[c]c(C(C)C)c1 + [H]; 468.9
- vinyl: C=Cc1cccc(C(=O)OCC(C)C)c1; C=Cc1[c]ccc(C(=O)OCC(C)C)c1 + [H]; 469.8
- acetyl: CC(=O)c1cccc(C(=O)OCC(C)C)c1; CC(=O)c1[c]ccc(C(=O)OCC(C)C)c1 + [H]; 470.4
- ethyl: CCc1cccc(C(=O)OCC(C)C)c1; CCc1[c]ccc(C(=O)OCC(C)C)c1 + [H]; 471.1
- methyl: Cc1cccc(C(=O)OCC(C)C)c1; Cc1[c]ccc(C(=O)OCC(C)C)c1 + [H]; 471.1
- methylthio: CSc1cccc(C(=O)OCC(C)C)c1; CSc1[c]ccc(C(=O)OCC(C)C)c1 + [H]; 471.5
- H: CC(C)COC(=O)c1ccccc1; CC(C)COC(=O)c1cc[c]cc1 + [H]; 471.7
- aminomethyl: CC(C)COC(=O)c1cccc(CN)c1; CC(C)COC(=O)c1cc[c]c(CN)c1 + [H]; 471.8
- hydroxymethyl: CC(C)COC(=O)c1cccc(CO)c1; CC(C)COC(=O)c1cc[c]c(CO)c1 + [H]; 473.9
- acetamido: CC(=O)Nc1cccc(C(=O)OCC(C)C)c1; CC(=O)Nc1[c]ccc(C(=O)OCC(C)C)c1 + [H]; 474.5
- mercapto: CC(C)COC(=O)c1cccc(S)c1; CC(C)COC(=O)c1cc[c]c(S)c1 + [H]; 474.7
- formyl: CC(C)COC(=O)c1cccc(C=O)c1; CC(C)COC(=O)c1cc[c]c(C=O)c1 + [H]; 475.3
- hydroxy: CC(C)COC(=O)c1cccc(O)c1; CC(C)COC(=O)c1cc[c]c(O)c1 + [H]; 476.4
- carboxy: CC(C)COC(=O)c1cccc(C(=O)O)c1; CC(C)COC(=O)c1cc[c]c(C(=O)O)c1 + [H]; 476.6
- ethynyl: C#Cc1cccc(C(=O)OCC(C)C)c1; C#Cc1[c]ccc(C(=O)OCC(C)C)c1 + [H]; 477.2
- bromo: CC(C)COC(=O)c1cccc(Br)c1; CC(C)COC(=O)c1cc[c]c(Br)c1 + [H]; 477.5
- trifluoromethyl: CC(C)COC(=O)c1cccc(C(F)(F)F)c1; CC(C)COC(=O)c1cc[c]c(C(F)(F)F)c1 + [H]; 477.9
- methylsulfonyl: CC(C)COC(=O)c1cccc(S(C)(=O)=O)c1; CC(C)COC(=O)c1cc[c]c(S(C)(=O)=O)c1 + [H]; 479.4